Calculated tautomeric equilibria (gas phase, 298.15 K, ±0.5 kcal/mol):

tautomer A	tautomer B	ΔH (A to B) (kcal/mol)	ΔG (A to B) (kcal/mol)
C=C(O)Nc1ccc2c(C(C)(C)C)c[nH]c2c1	CC(=O)Nc1ccc2c(C(C)(C)C)c[nH]c2c1	-25.0	-25.5
CC(O)=Nc1ccc2c(C(C)(C)C)c[nH]c2c1	CC(=O)Nc1ccc2c(C(C)(C)C)c[nH]c2c1	-11.2	-11.6
CSCC(N)C=C(N)O	CSCC(N)CC(N)=O	-21.8	-22.1
CSCC(N)CC(=N)O	CSCC(N)CC(N)=O	-11.8	-12.8
OC=C1CN(Br)CCO1	O=CC1CN(Br)CCO1	-5.0	-5.5
OC=C1CCN(F)C1	O=CC1CCN(F)C1	-7.8	-7.9
O=C(CBr)C1=CC=CC(=S)C1	O=C(CBr)c1cccc(S)c1	-24.1	-23.9
OC(=CBr)C1=CC=CC(=S)C1	O=C(CBr)c1cccc(S)c1	-29.7	-29.8
OC(=CBr)c1cccc(S)c1	O=C(CBr)c1cccc(S)c1	-7.4	-7.4
CC(=O)CNC(S)=NB(O)O	CC(=O)CNC(=S)NB(O)O	-14.2	-12.4
CC(O)=CN=C(S)NB(O)O	CC(=O)CNC(=S)NB(O)O	-11.7	-11.3
CC(O)=CNC(S)=NB(O)O	CC(=O)CNC(=S)NB(O)O	-26.0	-24.2
CC(O)=CNC(=S)NB(O)O	CC(=O)CNC(=S)NB(O)O	-5.6	-4.9
C=C(O)c1cnc(C2CC2)nc1	CC(=O)c1cnc(C2CC2)nc1	-11.8	-12.2